Calculated conformers (gas phase, atoms numbered as in the SMILES, hydrogens last, machine-learned potential, ±0.1 kcal/mol)

**C#C[C@H]1CC[C@H](C)C[C@@H]1C**

conformer: shape | ΔE (kcal/mol)
- 1: C2 on C3 equatorial; C7 on C6 equatorial; C10 on C9 equatorial | 0.00
- 2: differs in other angles | 6.16

**C#C[C@H]1CC[C@H](Cl)C[C@H]1Cl**

- 1: C2 on C3 equatorial; Cl7 on C6 equatorial; Cl10 on C9 axial | 0.00
- 2: differs in other angles | 7.45

**C#C[C@H]1CC[C@@H](Cl)C[C@H]1Cl**

- 1: C2 on C3 axial; Cl7 on C6 equatorial; Cl10 on C9 equatorial | 0.00
- 2: C2 on C3 equatorial; Cl7 on C6 axial; Cl10 on C9 axial | 3.80
- 3: differs in other angles | 6.69